Calculated reaction enthalpies from bond strengths (gas phase, 298.15 K, bond dissociation enthalpies in kJ/mol, machine-learned potential, ±2 kJ/mol)

CC(C)c1ccc2cc(Cl)oc2c1 + hydrogen ([H][H]) -> propane (CCC) + Clc1cc2ccccc2o1; broken C-C in CC(C)c1ccc2cc(Cl)oc2c1 423.3, H-H in hydrogen ([H][H]) 435.4; formed C-H in propane (CCC) 411.8, C-H in Clc1cc2ccccc2o1 473.8; ΔH 858.7 - 885.6 = -26.9 kJ/mol